Electron affinities of radicals (computed, gas phase, 298.15 K, ±3 kJ/mol):

| radical | anion | electron affinity (kJ/mol) |
| --- | --- | --- |
| [C]#CCCC(Br)c1ccco1 | [C-]#CCCC(Br)c1ccco1 | 313.4 |
| COCN(C)C(=O)[CH]C(=O)O | COCN(C)C(=O)[CH-]C(=O)O | 297.5 |
| COCN(C)C(=O)CC([O])=O | COCN(C)C(=O)CC(=O)[O-] | 370.5 |
| CN(C)[CH]C(=O)C=CCCc1ccccc1 | CN(C)[CH-]C(=O)C=CCCc1ccccc1 | 139.5 |
| CC1=C(C#CC(C=O)[Si](C)(CO)c2cnc(NN)o2)N=N[N]1 | Cc1[n-]nnc1C#CC(C=O)[Si](C)(CO)c1cnc(NN)o1 | 373.1 |
| Cc1[nH]nnc1C#C[C](C=O)[Si](C)(CO)c1cnc(NN)o1 | Cc1[nH]nnc1C#C[C-](C=O)[Si](C)(CO)c1cnc(NN)o1 | 291.4 |
| Cc1[nH]nnc1C#CC(C=O)[Si](C)(CO)c1cnc([N]N)o1 | Cc1[nH]nnc1C#CC(C=O)[Si](C)(CO)c1cnc([N-]N)o1 | 213.9 |
| Cc1[nH]nnc1C#CC(C=O)[Si](C)(CO)c1cnc(N[NH])o1 | Cc1[nH]nnc1C#CC(C=O)[Si](C)(CO)c1cnc(N[NH-])o1 | 113.1 |
| [O]CC(Cl)c1ccc(C(F)(F)F)cc1 | [O-]CC(Cl)c1ccc(C(F)(F)F)cc1 | 266.8 |